# Calculated reaction enthalpies from bond strengths (isolated molecules, 298.15 K, bond dissociation enthalpies in kJ/mol, machine-learned potential, ±3 kJ/mol)

O=C(COC(F)(F)F)c1ccccc1 + Br (hydrogen bromide) → O=C(CBr)c1ccccc1 + OC(F)(F)F; broken C-O in O=C(COC(F)(F)F)c1ccccc1 371, Br-H in Br (hydrogen bromide) 365; formed C-Br in O=C(CBr)c1ccccc1 262, O-H in OC(F)(F)F 500; ΔH 736 - 762 = -26 kJ/mol

O=C(COc1ccccc1)C(F)(F)F + Br (hydrogen bromide) → BrCOc1ccccc1 + O=CC(F)(F)F; broken C-C in O=C(COc1ccccc1)C(F)(F)F 342, Br-H in Br (hydrogen bromide) 365; formed C-Br in BrCOc1ccccc1 286, C-H in O=CC(F)(F)F 387; ΔH 707 - 673 = 34 kJ/mol

O=C(COc1ccccc1)c1ccccc1 + OO (hydrogen peroxide) → OOc1ccccc1 (hydroperoxybenzene) + O=C(CO)c1ccccc1; broken O-C in O=C(COc1ccccc1)c1ccccc1 247, O-O in OO (hydrogen peroxide) 210; formed O-O in OOc1ccccc1 (hydroperoxybenzene) 95, C-O in O=C(CO)c1ccccc1 379; ΔH 457 - 474 = -17 kJ/mol